**Conformers of O=P(O)(O)O[P@@](=O)(O)OCc1ccc(F)cc1 (computed, isolated molecules, atoms numbered as in the SMILES, hydrogens last, from a machine-learned potential, ±0.4 kJ/mol)**

| conformer | shape | relative energy (kJ/mol) |
| --- | --- | --- |
| 1 | O1-P2-O3-H18 76°; O1-P2-O4-H19 -14°; O1-P2-O5-P6 -56°; P2-O5-P6-O7 -55°; O5-P6-O8-H20 -47°; hydrogen bond O3-H···O7 1.95 Å; hydrogen bond O8-H···O1 2.03 Å | 0.0 |
| 2 | O1-P2-O3-H18 76°; O1-P2-O4-H19 166°; O1-P2-O5-P6 -55°; P2-O5-P6-O7 -56°; O5-P6-O8-H20 -47°; hydrogen bond O3-H···O7 1.97 Å; hydrogen bond O8-H···O1 1.95 Å | 0.8 |
| 3 | O1-P2-O3-H18 -12°; O1-P2-O4-H19 76°; O1-P2-O5-P6 -57°; P2-O5-P6-O7 -53°; O5-P6-O8-H20 -50°; hydrogen bond O4-H···O7 1.97 Å; hydrogen bond O8-H···O1 2.02 Å | 1.5 |
| 4 | O1-P2-O3-H18 163°; O1-P2-O4-H19 74°; O1-P2-O5-P6 -56°; P2-O5-P6-O7 -54°; O5-P6-O8-H20 -47°; hydrogen bond O4-H···O7 1.96 Å; hydrogen bond O8-H···O1 1.96 Å | 3.5 |
| 5 | O1-P2-O3-H18 -157°; O1-P2-O4-H19 16°; O1-P2-O5-P6 170°; P2-O5-P6-O7 -26°; O5-P6-O8-H20 -106°; hydrogen bond O3-H···O7 1.78 Å | 9.2 |